# Bond strengths of NC(=O)Nc1ccncc1 (computed, gas phase, 298.15 K, ±0.02 eV)

bond,radicals formed,bond dissociation enthalpy (eV)
C-N,[NH2] (amino radical) + O=[C]Nc1ccncc1,4.207
C-N,N[C]=O + [NH]c1ccncc1,3.675
C-N,[NH]C(N)=O + [c]1ccncc1,4.615
N-H,[NH]C(=O)Nc1ccncc1 + [H] (hydrogen atom),4.655
N-H,NC(=O)[N]c1ccncc1 + [H] (hydrogen atom),4.187
C-H,NC(=O)Nc1[c]cncc1 + [H] (hydrogen atom),4.866
C-H,NC(=O)Nc1c[c]ncc1 + [H] (hydrogen atom),4.657